Electron affinities of radicals, computed (isolated molecules, 298.15 K, ±0.02 eV)

| radical | anion | electron affinity (eV) |
| --- | --- | --- |
| [NH]CC(CCl)CC(F)F | [NH-]CC(CCl)CC(F)F | 1.411 |
| [NH]CC(CCl)Oc1ccccc1 | [NH-]CC(CCl)Oc1ccccc1 | 1.423 |
| NCC(CCl)C([O])=O | NCC(CCl)C(=O)[O-] | 3.885 |